Proton affinities (calculated, isolated molecules, 298.15 K, machine-learned potential, ±2 kJ/mol):

C#CCC=CCOC=C

ion formed: atom, proton affinity (kJ/mol)
C#CCC=CC[OH+]C=C: O, 817.4

NC(=O)COC(=O)C(O)Br

NC(=[OH+])COC(=O)C(O)Br: O, 851.6